Bonds broken and formed (calculated, isolated molecules, 298.15 K, bond dissociation enthalpies in kJ/mol, ±1.9 kJ/mol)

SCCCl + O -> OC(Cl)CS + [H][H]; broken C-H in SCCCl 405.1, O-H in O 496.4; formed C-O in OC(Cl)CS 406.8, H-H in [H][H] 435.4; ΔH 901.5 - 842.2 = 59.3 kJ/mol

SCOc1ccccc1 + N -> Nc1ccccc1 + OCS; broken C-O in SCOc1ccccc1 419.3, N-H in N 448.6; formed C-N in Nc1ccccc1 434.9, O-H in OCS 441.8; ΔH 867.9 - 876.7 = -8.8 kJ/mol